## Enthalpies of homolysis of CCCOC(=N)CCC (calculated, isolated molecules, 298.15 K, from a machine-learned potential, ±0.5 kcal/mol)

bond: radicals formed | enthalpy of homolysis (kcal/mol)
C-H: [CH2]CCOC(=N)CCC + [H] | 101.8
C-H: [CH2]CCC(=N)OCCC + [H] | 101.5
C-H: C[CH]COC(=N)CCC + [H] | 99.2
C-H: C[CH]CC(=N)OCCC + [H] | 99.1
C-O: CCC[O] + CCC[C]=N | 97.8
C-H: CC[CH]OC(=N)CCC + [H] | 97.8
N-H: CCCOC(=[N])CCC + [H] | 97.5
C-C: CCCO[C]=N + [CH2]CC | 93.9
C-H: CC[CH]C(=N)OCCC + [H] | 92.7
C-C: [CH3] + [CH2]COC(=N)CCC | 90.4
C-C: [CH2]CC(=N)OCCC + [CH3] | 90.1
C-C: [CH2]C + [CH2]OC(=N)CCC | 88.8
C-C: [CH2]C(=N)OCCC + [CH2]C | 82.9
C-O: [CH2]CC + CCCC(=N)[O] | 80.2